## Computed bond dissociation enthalpy by substituent (isolated molecules, 298.15 K, ±0.6 kcal/mol)

substituent,molecule,product,bond dissociation enthalpy (kcal/mol)
dimethylamino,CN(C)c1cccc(NCc2ccccc2)c1,CN(C)c1c[c]cc(NCc2ccccc2)c1 + [H],112.0
tert-butyl,CC(C)(C)c1cccc(NCc2ccccc2)c1,CC(C)(C)c1c[c]cc(NCc2ccccc2)c1 + [H],112.1
isopropyl,CC(C)c1cccc(NCc2ccccc2)c1,CC(C)c1c[c]cc(NCc2ccccc2)c1 + [H],112.2
ethyl,CCc1cccc(NCc2ccccc2)c1,CCc1c[c]cc(NCc2ccccc2)c1 + [H],112.2
amino,Nc1cccc(NCc2ccccc2)c1,Nc1c[c]cc(NCc2ccccc2)c1 + [H],112.2
cyclopropyl,c1ccc(CNc2cccc(C3CC3)c2)cc1,[c]1cc(NCc2ccccc2)cc(C2CC2)c1 + [H],112.3
methyl,Cc1cccc(NCc2ccccc2)c1,Cc1c[c]cc(NCc2ccccc2)c1 + [H],112.3
hydroxymethyl,OCc1cccc(NCc2ccccc2)c1,OCc1c[c]cc(NCc2ccccc2)c1 + [H],112.3
aminomethyl,NCc1cccc(NCc2ccccc2)c1,NCc1c[c]cc(NCc2ccccc2)c1 + [H],112.3
methylthio,CSc1cccc(NCc2ccccc2)c1,CSc1c[c]cc(NCc2ccccc2)c1 + [H],112.3
H,c1ccc(CNc2ccccc2)cc1,[c]1cccc(NCc2ccccc2)c1 + [H],112.3
methoxy,COc1cccc(NCc2ccccc2)c1,COc1c[c]cc(NCc2ccccc2)c1 + [H],112.4
acetyl,CC(=O)c1cccc(NCc2ccccc2)c1,CC(=O)c1c[c]cc(NCc2ccccc2)c1 + [H],112.4
vinyl,C=Cc1cccc(NCc2ccccc2)c1,C=Cc1c[c]cc(NCc2ccccc2)c1 + [H],112.5
mercapto,Sc1cccc(NCc2ccccc2)c1,Sc1c[c]cc(NCc2ccccc2)c1 + [H],112.5
hydroxy,Oc1cccc(NCc2ccccc2)c1,Oc1c[c]cc(NCc2ccccc2)c1 + [H],112.5
bromo,Brc1cccc(NCc2ccccc2)c1,Brc1c[c]cc(NCc2ccccc2)c1 + [H],112.5
methoxycarbonyl,COC(=O)c1cccc(NCc2ccccc2)c1,COC(=O)c1c[c]cc(NCc2ccccc2)c1 + [H],112.5
carbamoyl,NC(=O)c1cccc(NCc2ccccc2)c1,NC(=O)c1c[c]cc(NCc2ccccc2)c1 + [H],112.5
acetamido,CC(=O)Nc1cccc(NCc2ccccc2)c1,CC(=O)Nc1c[c]cc(NCc2ccccc2)c1 + [H],112.5
chloro,Clc1cccc(NCc2ccccc2)c1,Clc1c[c]cc(NCc2ccccc2)c1 + [H],112.6
ethynyl,C#Cc1cccc(NCc2ccccc2)c1,C#Cc1c[c]cc(NCc2ccccc2)c1 + [H],112.7
formyl,O=Cc1cccc(NCc2ccccc2)c1,O=Cc1c[c]cc(NCc2ccccc2)c1 + [H],112.7
acetoxy,CC(=O)Oc1cccc(NCc2ccccc2)c1,CC(=O)Oc1c[c]cc(NCc2ccccc2)c1 + [H],112.7
carboxy,O=C(O)c1cccc(NCc2ccccc2)c1,O=C(O)c1c[c]cc(NCc2ccccc2)c1 + [H],112.7
fluoro,Fc1cccc(NCc2ccccc2)c1,Fc1c[c]cc(NCc2ccccc2)c1 + [H],112.7
methylsulfonyl,CS(=O)(=O)c1cccc(NCc2ccccc2)c1,CS(=O)(=O)c1c[c]cc(NCc2ccccc2)c1 + [H],112.8
trifluoromethyl,FC(F)(F)c1cccc(NCc2ccccc2)c1,FC(F)(F)c1c[c]cc(NCc2ccccc2)c1 + [H],113.0
cyano,N#Cc1cccc(NCc2ccccc2)c1,N#Cc1c[c]cc(NCc2ccccc2)c1 + [H],113.1
nitro,O=[N+]([O-])c1cccc(NCc2ccccc2)c1,O=[N+]([O-])c1c[c]cc(NCc2ccccc2)c1 + [H],113.2